Computed bond dissociation enthalpy by substituent (gas phase, 298.15 K, from a machine-learned potential, ±0.6 kcal/mol):

substituent	molecule	product	bond dissociation enthalpy (kcal/mol)
methoxycarbonyl	COC(=O)COC(=O)CN	COC(=O)COC(=O)C[NH] + [H]	100.8
isopropyl	CC(C)COC(=O)CN	CC(C)COC(=O)C[NH] + [H]	100.5
acetoxy	CC(=O)OCOC(=O)CN	CC(=O)OCOC(=O)C[NH] + [H]	100.9
methoxy	COCOC(=O)CN	COCOC(=O)C[NH] + [H]	100.2
bromo	NCC(=O)OCBr	[NH]CC(=O)OCBr + [H]	101.2
amino	NCOC(=O)CN	[NH]CC(=O)OCN + [H]	100.5
chloro	NCC(=O)OCCl	[NH]CC(=O)OCCl + [H]	99.5
formyl	NCC(=O)OCC=O	[NH]CC(=O)OCC=O + [H]	100.9
phenyl	NCC(=O)OCc1ccccc1	[NH]CC(=O)OCc1ccccc1 + [H]	100.6
trifluoromethyl	NCC(=O)OCC(F)(F)F	[NH]CC(=O)OCC(F)(F)F + [H]	101.2
carboxy	NCC(=O)OCC(=O)O	[NH]CC(=O)OCC(=O)O + [H]	100.9
acetamido	CC(=O)NCOC(=O)CN	CC(=O)NCOC(=O)C[NH] + [H]	99.8

substituent	molecule	product	bond dissociation enthalpy (kcal/mol)
acetamido	CC(=O)NCNc1cccc(C2CC2)c1	CC(=O)NCNc1cc[c]c(C2CC2)c1 + [H]	112.1
tert-butyl	CC(C)(C)CNc1cccc(C2CC2)c1	CC(C)(C)CNc1cc[c]c(C2CC2)c1 + [H]	113.1
chloro	ClCNc1cccc(C2CC2)c1	ClCNc1cc[c]c(C2CC2)c1 + [H]	113.4
acetoxy	CC(=O)OCNc1cccc(C2CC2)c1	CC(=O)OCNc1cc[c]c(C2CC2)c1 + [H]	113.9
isopropyl	CC(C)CNc1cccc(C2CC2)c1	CC(C)CNc1cc[c]c(C2CC2)c1 + [H]	113.1
benzyl	c1ccc(CCNc2cccc(C3CC3)c2)cc1	[c]1ccc(NCCc2ccccc2)cc1C1CC1 + [H]	113.1
acetyl	CC(=O)CNc1cccc(C2CC2)c1	CC(=O)CNc1cc[c]c(C2CC2)c1 + [H]	113.2
aminomethyl	NCCNc1cccc(C2CC2)c1	NCCNc1cc[c]c(C2CC2)c1 + [H]	113.8
trifluoromethyl	FC(F)(F)CNc1cccc(C2CC2)c1	FC(F)(F)CNc1cc[c]c(C2CC2)c1 + [H]	113.2
amino	NCNc1cccc(C2CC2)c1	NCNc1cc[c]c(C2CC2)c1 + [H]	113.8
mercapto	SCNc1cccc(C2CC2)c1	SCNc1cc[c]c(C2CC2)c1 + [H]	114.0
ethyl	CCCNc1cccc(C2CC2)c1	CCCNc1cc[c]c(C2CC2)c1 + [H]	113.1